Proton affinities, calculated (gas phase, 298.15 K, from a machine-learned potential, ±2 kJ/mol)

**N#CCNc1cccc(Cl)c1**

{"ion_formed": "N#CC[NH2+]c1cccc(Cl)c1", "atom": "N", "proton_affinity_kj_per_mol": 841.3}
{"ion_formed": "[NH+]#CCNc1cccc(Cl)c1", "atom": "N", "proton_affinity_kj_per_mol": 786.5}

**COC(=O)CC(Cl)C(=O)O**

{"ion_formed": "COC(=[OH+])CC(Cl)C(=O)O", "atom": "O", "proton_affinity_kj_per_mol": 870.8}

**N#CC[SiH2]CC(N)=O**

{"ion_formed": "N#CC[SiH2]CC(N)=[OH+]", "atom": "O", "proton_affinity_kj_per_mol": 900.3}
{"ion_formed": "[NH+]#CC[SiH2]CC(N)=O", "atom": "N", "proton_affinity_kj_per_mol": 842.4}